Enthalpies of isomers of C11H25NO3Si, computed (isolated molecules, 298.15 K, from a machine-learned potential, ±0.3 kcal/mol)

isomer	ΔH relative to the lowest isomer listed (kcal/mol)
CCO[C@H]1CC[C@@](OCNO)([Si](C)(C)C)C1	0.0
CCO[C@H]1CC[C@](OCNO)([Si](C)(C)C)C1	1.0